# Vibrations, computed (gas phase, harmonic)

## CS[C@@H]1CC[C@H](c2ccco2)C1, C10H14OS

Harmonic vibrations (cm^-1): 10, 48, 63, 86, 148, 176, 186, 210, 262, 343, 388, 416, 474, 609, 615, 679, 704, 742, 744, 813, 817, 851, 874, 890, 901, 940, 950, 966, 970, 975, 990, 1026, 1037, 1072, 1095, 1108, 1167, 1186, 1195, 1234, 1239, 1259, 1281, 1292, 1319, 1333, 1336, 1346, 1358, 1370, 1422, 1477, 1490, 1493, 1497, 1512, 1554, 1644, 3017, 3042, 3047, 3052, 3060, 3073, 3106, 3117, 3122, 3129, 3145, 3256, 3267, 3293
Zero-point energy: 138.5 kcal/mol
Entropy at 298.15 K (vibrations below 60 cm^-1 counted as 60): 457.3 J/(mol K)
Rotational constants (GHz): 2.373, 0.368, 0.359

## Cc1ncc([C@@H](Cn2ncnn2)OCCS(N)(=O)=O)o1, C9H14N6O4S

Harmonic vibrations (cm^-1): 22, 24, 32, 40, 43, 54, 92, 98, 111, 146, 152, 198, 222, 240, 269, 297, 323, 343, 355, 366, 386, 424, 460, 497, 500, 506, 582, 654, 663, 677, 699, 701, 720, 753, 758, 798, 836, 863, 895, 897, 953, 968, 983, 996, 1022, 1036, 1046, 1047, 1062, 1066, 1072, 1109, 1140, 1156, 1160, 1170, 1193, 1224, 1228, 1250, 1264, 1270, 1316, 1330, 1334, 1339, 1371, 1392, 1399, 1413, 1424, 1428, 1442, 1452, 1479, 1488, 1492, 1493, 1518, 1597, 1630, 1664, 3027, 3048, 3060, 3076, 3086, 3107, 3129, 3140, 3170, 3174, 3272, 3296, 3514, 3636
Zero-point energy: 164.2 kcal/mol
Entropy at 298.15 K (vibrations below 60 cm^-1 counted as 60): 601.2 J/(mol K)
Rotational constants (GHz): 0.440, 0.202, 0.163

## C=C(CO/C=C/N(C)C)N(C)C, C9H18N2O

Harmonic vibrations (cm^-1): 34, 45, 63, 113, 132, 157, 183, 222, 238, 258, 262, 277, 282, 308, 342, 414, 430, 437, 472, 483, 537, 602, 688, 730, 789, 798, 828, 897, 927, 969, 1005, 1028, 1056, 1079, 1086, 1112, 1125, 1126, 1175, 1179, 1190, 1234, 1268, 1270, 1288, 1342, 1362, 1377, 1381, 1434, 1445, 1445, 1459, 1472, 1487, 1492, 1494, 1498, 1500, 1511, 1512, 1524, 1528, 1534, 1677, 1704, 2950, 2966, 2974, 2993, 3006, 3063, 3080, 3082, 3086, 3094, 3126, 3130, 3133, 3157, 3178, 3201, 3230, 3267
Zero-point energy: 167.3 kcal/mol
Entropy at 298.15 K (vibrations below 60 cm^-1 counted as 60): 492.0 J/(mol K)
Rotational constants (GHz): 2.302, 0.341, 0.330

## C#Cc1cccc(OCC(F)(F)F)c1, C10H7F3O

Harmonic vibrations (cm^-1): 37, 39, 78, 134, 137, 139, 210, 238, 313, 363, 376, 445, 468, 471, 534, 545, 567, 583, 613, 631, 663, 681, 698, 746, 804, 868, 877, 912, 962, 994, 1006, 1013, 1100, 1122, 1180, 1193, 1205, 1207, 1289, 1303, 1328, 1330, 1355, 1457, 1471, 1507, 1528, 1635, 1647, 2166, 3038, 3096, 3196, 3212, 3219, 3221, 3462
Zero-point energy: 92.4 kcal/mol
Entropy at 298.15 K (vibrations below 60 cm^-1 counted as 60): 463.9 J/(mol K)
Rotational constants (GHz): 1.401, 0.316, 0.270

## N/C=C/CCCl, C4H8ClN

Harmonic vibrations (cm^-1): 70, 92, 159, 268, 288, 352, 374, 554, 646, 758, 774, 819, 965, 976, 1056, 1066, 1122, 1164, 1246, 1271, 1310, 1338, 1353, 1397, 1488, 1500, 1656, 1736, 3041, 3088, 3091, 3137, 3153, 3168, 3563, 3669
Zero-point energy: 73.9 kcal/mol
Entropy at 298.15 K (vibrations below 60 cm^-1 counted as 60): 357.7 J/(mol K)
Rotational constants (GHz): 16.425, 0.844, 0.840

## N/C=C\CCCl, C4H8ClN

Harmonic vibrations (cm^-1): 86, 106, 197, 267, 297, 380, 549, 616, 661, 684, 736, 855, 930, 959, 1024, 1051, 1101, 1155, 1227, 1259, 1322, 1336, 1359, 1448, 1487, 1492, 1672, 1726, 3028, 3074, 3090, 3151, 3177, 3198, 3570, 3672
Zero-point energy: 74.3 kcal/mol
Entropy at 298.15 K (vibrations below 60 cm^-1 counted as 60): 350.1 J/(mol K)
Rotational constants (GHz): 4.123, 1.965, 1.489